A relaxed molecule, calculated positions (Å). Atoms in the order of the SMILES, hydrogens last

OC[C@H](CCl)CC(F)F:

Positions:
O1 -0.03 -0.99 -1.89
C2 0.56 0.19 -1.37
C3 0.65 0.18 0.16
C4 1.65 -0.90 0.57
Cl5 1.96 -0.90 2.33
C6 -0.69 -0.06 0.85
C7 -1.79 0.90 0.47
F8 -2.24 0.64 -0.80
F9 -1.34 2.18 0.46
H10 -0.98 -0.86 -1.88
H11 1.57 0.24 -1.78
H12 0.02 1.08 -1.70
H13 1.04 1.15 0.47
H14 2.61 -0.73 0.09
H15 1.28 -1.89 0.31
H16 -0.56 0.02 1.93
H17 -1.05 -1.07 0.64
H18 -2.65 0.85 1.12

Bonds of each atom but hydrogen, with their lengths:
O1: C2 1.42, H10 0.96
C2: O1 1.42, C3 1.53, H11 1.09, H12 1.09
C3: C2 1.53, C4 1.53, C6 1.53, H13 1.09
C4: C3 1.53, Cl5 1.79, H14 1.09, H15 1.09
Cl5: C4 1.79
C6: C3 1.53, C7 1.51, H16 1.09, H17 1.09
C7: C6 1.51, F8 1.37, F9 1.36, H18 1.08
F8: C7 1.37
F9: C7 1.36

Angles: O1–C2–C3 113°, C2–C3–C4 108°, C2–C3–C6 114°, C4–C3–C6 110°, C3–C4–Cl5 112°, C3–C6–C7 115°, C6–C7–F8 111°, C6–C7–F9 111°, F8–C7–F9 106°

C3 [C@H]: H13, C4, C6 anticlockwise seen from C2